Tautomers (computed, isolated molecules, 298.15 K, from a machine-learned potential, ±0.5 kcal/mol)

tautomer A	tautomer B	ΔH (A to B) (kcal/mol)	ΔG (A to B) (kcal/mol)
CCNC(O)=NCC(C)C	CCNC(=O)NCC(C)C	-16.3	-16.4
CCN=C(O)NCC(C)C	CCNC(=O)NCC(C)C	-15.4	-15.7
CCN=C(O)NCC(F)(F)F	CCNC(=O)NCC(F)(F)F	-17.3	-17.2
CCNC(O)=NCC(F)(F)F	CCNC(=O)NCC(F)(F)F	-15.9	-16.5
CCNC(O)=NCC(N)=O	CCNC(=O)NCC(N)=O	-13.3	-14.1
CCNC(O)=NCC(=N)O	CCNC(=O)NCC(N)=O	-28.4	-28.5
CCN=C(O)NC=C(N)O	CCNC(=O)NCC(N)=O	-38.8	-39.7
CCNC(=O)NCC(=N)O	CCNC(=O)NCC(N)=O	-11.6	-11.9
CCN=C(O)NCC=O	CCNC(=O)NCC=O	-17.4	-17.2
CCNC(O)=NCC=O	CCNC(=O)NCC=O	-16.3	-16.7
CCNC(O)=NC=CO	CCNC(=O)NCC=O	-19.2	-19.0
CCNC(=O)NC=CO	CCNC(=O)NCC=O	-5.6	-6.4
CCN=C(O)NCCc1ccccc1	CCNC(=O)NCCc1ccccc1	-18.2	-18.3
CCNC(O)=NCCc1ccccc1	CCNC(=O)NCCc1ccccc1	-18.5	-17.9
CCNC(O)=NCN	CCNC(=O)NCN	-13.2	-13.5
CCN=C(O)NCN	CCNC(=O)NCN	-16.7	-17.1
CCN=C(O)NCN(C)C	CCNC(=O)NCN(C)C	-16.7	-17.0
CCNC(O)=NCN(C)C	CCNC(=O)NCN(C)C	-13.0	-13.3
C=C(O)OCNC(=O)NCC	CCNC(=O)NCOC(C)=O	-27.4	-28.0
C=C(O)OCNC(O)=NCC	CCNC(=O)NCOC(C)=O	-41.7	-43.2
CCNC(O)=NCOC(C)=O	CCNC(=O)NCOC(C)=O	-15.4	-15.9
CCN=C(O)NCOC(C)=O	CCNC(=O)NCOC(C)=O	-18.2	-18.2
CCN=C(O)NC[N+](=O)[O-]	CCNC(=O)NC[N+](=O)[O-]	-16.6	-16.7
CCNC(=O)NC=[N+]([O-])O	CCNC(=O)NC[N+](=O)[O-]	-10.8	-10.1
CCNC(O)=NC[N+](=O)[O-]	CCNC(=O)NC[N+](=O)[O-]	-13.7	-14.5
CCN=C(O)NC=[N+]([O-])O	CCNC(=O)NC[N+](=O)[O-]	-27.9	-27.2
CN(C)CN=C(O)NCBr	CN(C)CNC(=O)NCBr	-12.2	-12.6
CN(C)CNC(O)=NCBr	CN(C)CNC(=O)NCBr	-16.4	-16.2
CN(C)CN=C(O)NCC(C)(C)C	CN(C)CNC(=O)NCC(C)(C)C	-13.3	-13.3
CN(C)CNC(O)=NCC(C)(C)C	CN(C)CNC(=O)NCC(C)(C)C	-16.9	-17.2
CN(C)CNC(=O)NC=C(N)O	CN(C)CNC(=O)NCC(N)=O	-23.9	-23.6
CN(C)CN=C(O)NC=C(N)O	CN(C)CNC(=O)NCC(N)=O	-32.2	-33.0
CN(C)CNC(=O)NCC(=N)O	CN(C)CNC(=O)NCC(N)=O	-13.8	-13.8
CN(C)CN=C(O)NCC(=N)O	CN(C)CNC(=O)NCC(N)=O	-26.1	-26.3